**Conformers of CP(C)[C@]1(F)CO[C@](N)(CCc2ccccc2)[C@@H]2CCO[C@H]21, calculated (isolated molecules, atoms numbered as in the SMILES, hydrogens last, from a machine-learned potential, ±0.4 kJ/mol)**

conformer	shape	relative energy (kJ/mol)
1	C1-P2-C4-F5 55°; O7-C8-N9-H31 59°; O7-C8-C10-C11 56°; C8-C10-C11-C12 -176°; C10-C11-C12-C13 -88°; P2 on C4 equatorial; F5 on C4 axial; N9 on C8 equatorial; C10 on C8 axial; C19 on C18 equatorial; O21 on C22 equatorial	0.0
2	C1-P2-C4-F5 55°; O7-C8-N9-H31 53°; O7-C8-C10-C11 41°; C8-C10-C11-C12 68°; C10-C11-C12-C13 -109°; P2 on C4 equatorial; F5 on C4 axial; N9 on C8 equatorial; C10 on C8 axial; C19 on C18 equatorial; O21 on C22 equatorial	1.4
3	C1-P2-C4-F5 -50°; O7-C8-N9-H31 -59°; O7-C8-C10-C11 60°; C8-C10-C11-C12 -168°; C10-C11-C12-C13 -88°; P2 on C4 equatorial; F5 on C4 axial; N9 on C8 equatorial; C10 on C8 axial; C19 on C18 equatorial; O21 on C22 equatorial	6.4
4	C1-P2-C4-F5 -52°; O7-C8-N9-H31 54°; O7-C8-C10-C11 47°; C8-C10-C11-C12 -84°; C10-C11-C12-C13 -66°; P2 on C4 equatorial; F5 on C4 axial; N9 on C8 equatorial; C10 on C8 axial; C19 on C18 equatorial; O21 on C22 equatorial	7.2
5	C1-P2-C4-F5 -50°; O7-C8-N9-H31 -65°; O7-C8-C10-C11 41°; C8-C10-C11-C12 67°; C10-C11-C12-C13 -110°; P2 on C4 equatorial; F5 on C4 axial; N9 on C8 equatorial; C10 on C8 axial; C19 on C18 equatorial; O21 on C22 equatorial	8.2